## Heats of reaction (computed, gas phase, 298.15 K, from a machine-learned potential, ±0.5 kcal/mol)

reaction: reaction enthalpy (kcal/mol); ΔG (kcal/mol); log10 K
CCOC(=O)CS + O -> CCO + O=C(O)CS: 5.2; 3.6; -2.7
CN(C)CS(C)=O + ClCl -> CN(C)CS(=O)CCl + Cl: -26.1; -25.2; 18.5